**Tautomers (computed, gas phase, 298.15 K, from a machine-learned potential, ±0.3 kcal/mol)**

tautomer A	tautomer B	ΔH (A to B) (kcal/mol)	ΔG (A to B) (kcal/mol)	B at equilibrium (%)
Fc1cc[nH]n1	Fc1ccn[nH]1	3.7	3.6	<1
Fc1ccn[nH]1	Fc1cc[nH]n1	-3.7	-3.6	>99
N#Cc1cc(F)n[nH]1	N#Cc1cc(F)[nH]n1	2.5	2.5	1
N#Cc1ccn[nH]1	N#Cc1cc[nH]n1	-0.9	-0.8	81
NC(=O)c1cc[nH]n1	NC(=O)C1C=CN=N1	29.7	29.8	<1
NC(=O)c1cc[nH]n1	NC(=O)c1ccn[nH]1	1.1	0.5	30
NC(=O)c1cc[nH]n1	N=C(O)C1C=CN=N1	43.6	43.9	<1
NC(=O)c1cc[nH]n1	N=C(O)c1cc[nH]n1	12.6	13.4	<1
NCc1cc(O)n[nH]1	NCC1=NN=C(O)C1	14.8	14.5	<1
NCc1cc(O)n[nH]1	NCC1=NNC(=O)C1	1.0	0.3	37
NCc1cc(O)n[nH]1	NCc1cc(=O)[nH][nH]1	5.8	6.0	<1
NCc1cc(O)n[nH]1	NCc1cc(O)[nH]n1	4.8	4.3	<1
NCc1ccn[nH]1	NCc1cc[nH]n1	1.0	0.7	23
Nc1cc(Br)[nH]n1	NC1=NN=C(Br)C1	12.9	12.9	<1
Nc1cc(Br)[nH]n1	Nc1cc(Br)n[nH]1	1.4	1.2	12
Nc1cc(Br)[nH]n1	N=C1CC(Br)=NN1	13.7	13.7	<1
Nc1cc(Br)[nH]n1	N=c1cc(Br)[nH][nH]1	21.0	21.4	<1
Nc1cc(CF)n[nH]1	NC1=NN=C(CF)C1	11.9	12.3	<1
Nc1cc(CF)n[nH]1	N=C1CC(CF)=NN1	12.1	12.4	<1
Nc1cc(CF)n[nH]1	Nc1cc(CF)[nH]n1	-1.3	-1.0	84
Nc1cc(CF)n[nH]1	N=c1cc(CF)[nH][nH]1	19.6	20.4	<1
Nc1cc(Cl)[nH]n1	Nc1cc(Cl)n[nH]1	1.1	0.8	19
Nc1cc(Cl)[nH]n1	NC1=NN=C(Cl)C1	12.6	12.6	<1
Nc1cc(Cl)[nH]n1	N=c1cc(Cl)[nH][nH]1	20.7	21.1	<1
Nc1cc(Cl)[nH]n1	N=C1CC(Cl)=NN1	13.3	13.4	<1
Nc1cc(Cl)n[nH]1	N=C1CC(Cl)=NN1	12.2	12.5	<1
Nc1cc(Cl)n[nH]1	N=c1cc(Cl)[nH][nH]1	19.6	20.3	<1
Nc1cc(Cl)n[nH]1	NC1=NN=C(Cl)C1	11.5	11.8	<1
Nc1cc(Cl)n[nH]1	Nc1cc(Cl)[nH]n1	-1.1	-0.8	81
Nc1cc(O)[nH]n1	N=c1cc(O)[nH][nH]1	17.7	18.5	<1
Nc1cc(O)[nH]n1	NC1=NNC(=O)C1	-6.2	-6.3	>99
Nc1cc(O)[nH]n1	Nc1cc(O)n[nH]1	-1.5	-1.5	93
Nc1cc(O)[nH]n1	NC1=NN=C(O)C1	7.2	7.7	<1